Computed reaction enthalpies from bond strengths (isolated molecules, 298.15 K, bond dissociation enthalpies in kJ/mol, from a machine-learned potential, ±2 kJ/mol):

N#CN(C(=O)O)C1CO1 + chlorine (ClCl) → hydrogen chloride (Cl) + N#CN(C(=O)O)C1OC1Cl: ΔH -114.1 kJ/mol
  broken: H-C in N#CN(C(=O)O)C1CO1 435.3, Cl-Cl in chlorine (ClCl) 242.0
  formed: H-Cl in hydrogen chloride (Cl) 431.1, C-Cl in N#CN(C(=O)O)C1OC1Cl 360.3

NCc1cc(N)cs1 + hydrogen fluoride (F) → NF + 2-aminomethylthiophene (NCc1cccs1): ΔH 231.7 kJ/mol
  broken: N-C in NCc1cc(N)cs1 435.3, F-H in hydrogen fluoride (F) 570.3
  formed: N-F in NF 291.8, C-H in 2-aminomethylthiophene (NCc1cccs1) 482.1